## Conformers, calculated (isolated molecules, atoms numbered as in the SMILES, hydrogens last, machine-learned potential, ±0.1 kcal/mol)

### FC(F)N1CCC[C@@H](Cl)[C@@H]2CCN[C@@H]2C1

conformer  shape             relative energy (kcal/mol)
1          F1-C2-N4-C5 -53°  0.00
2          F1-C2-N4-C5 55°   0.65
3          F1-C2-N4-C5 -82°  1.24
4          F1-C2-N4-C5 82°   1.72
5          F1-C2-N4-C5 -79°  2.70

### FC(F)N1CCC[C@@H](Cl)[C@@H]2CCN[C@H]2C1

conformer  shape              relative energy (kcal/mol)
1          F1-C2-N4-C5 60°    0.00
2          F1-C2-N4-C5 -165°  0.54
3          F1-C2-N4-C5 -162°  0.76
4          F1-C2-N4-C5 167°   2.62
5          F1-C2-N4-C5 -56°   3.29

### COCC(=O)SCN

conformer  shape                                                                                      relative energy (kcal/mol)
1          C1-O2-C3-C4 83°; O2-C3-C4-O5 -165°; C3-C4-S6-C7 178°; C4-S6-C7-N8 70°; S6-C7-N8-H16 -64°   0.00
2          C1-O2-C3-C4 -75°; O2-C3-C4-O5 3°; C3-C4-S6-C7 180°; C4-S6-C7-N8 -70°; S6-C7-N8-H16 64°     0.97
3          C1-O2-C3-C4 72°; O2-C3-C4-O5 7°; C3-C4-S6-C7 -176°; C4-S6-C7-N8 -74°; S6-C7-N8-H16 79°     3.71
4          C1-O2-C3-C4 74°; O2-C3-C4-O5 1°; C3-C4-S6-C7 -178°; C4-S6-C7-N8 178°; S6-C7-N8-H16 -60°    3.79
5          C1-O2-C3-C4 -74°; O2-C3-C4-O5 -5°; C3-C4-S6-C7 178°; C4-S6-C7-N8 -73°; S6-C7-N8-H16 -162°  3.79

### COCSc1ccnn1/C(C#CCN)=N/O

conformer  shape                                                                                           relative energy (kcal/mol)
1          C1-O2-C3-S4 67°; O2-C3-S4-C5 72°; C3-S4-C5-C6 -24°; N8-N9-C10-C11 31°; C12-C13-N14-H26 58°      0.00
2          C1-O2-C3-S4 -68°; O2-C3-S4-C5 -72°; C3-S4-C5-C6 22°; N8-N9-C10-C11 -28°; C12-C13-N14-H26 59°    0.05
3          C1-O2-C3-S4 -73°; O2-C3-S4-C5 -68°; C3-S4-C5-C6 -96°; N8-N9-C10-C11 52°; C12-C13-N14-H26 -58°   0.41
4          C1-O2-C3-S4 -180°; O2-C3-S4-C5 -77°; C3-S4-C5-C6 27°; N8-N9-C10-C11 -32°; C12-C13-N14-H26 -58°  2.35
5          C1-O2-C3-S4 173°; O2-C3-S4-C5 -71°; C3-S4-C5-C6 96°; N8-N9-C10-C11 44°; C12-C13-N14-H26 -59°    3.10